## Calculated geometry and vibrations of CNS(=O)(=O)c1c(/C=N\O)nnn1C(C)=O, C6H9N5O4S (gas phase, Å, at the energy minimum)

Frequencies (harmonic, cm-1): 18, 41, 68, 70, 96, 124, 129, 147, 158, 183, 195, 228, 251, 278, 314, 334, 370, 422, 434, 474, 513, 542, 577, 581, 596, 610, 690, 699, 717, 727, 858, 866, 881, 955, 972, 1065, 1067, 1090, 1108, 1156, 1159, 1166, 1210, 1220, 1290, 1339, 1374, 1388, 1403, 1410, 1436, 1459, 1471, 1472, 1478, 1510, 1525, 1560, 1705, 1811, 3032, 3071, 3129, 3149, 3172, 3187, 3226, 3547, 3839
Zero-point energy: 469 kJ/mol
Entropy at 298.15 K (vibrations below 60 cm^-1 counted as 60): 537.4 J/(mol K)
Rotational constants (GHz): 0.622, 0.468, 0.324

25
CNS(=O)(=O)c1c(/C=N\O)nnn1C(C)=O C6H9N5O4S
C -2.1208 1.5160 1.2194
N -0.7238 1.9194 1.3725
S 0.3685 0.7878 1.7128
O 1.6361 1.4170 1.8194
O -0.1633 -0.0356 2.7445
C 0.4598 -0.2874 0.3110
C 0.1520 -1.6224 0.2239
C -0.4228 -2.5110 1.2405
N -1.3795 -3.3387 1.0597
O -1.8830 -3.2916 -0.2355
N 0.5369 -2.0717 -1.0209
N 1.0536 -1.1006 -1.6826
N 1.0183 0.0143 -0.9037
C 1.3871 1.2717 -1.4700
C 2.2142 1.1836 -2.7100
O 1.0214 2.2883 -0.9440
H -2.7238 2.4172 1.1649
H -2.4155 0.9459 2.0940
H -2.2886 0.9155 0.3227
H -0.3591 2.5441 0.6634
H -0.0389 -2.4692 2.2480
H -2.5753 -3.9560 -0.2099
H 1.6800 0.6315 -3.4792
H 3.1330 0.6392 -2.5022
H 2.4336 2.1929 -3.0388